Conformers of C[C@H]1CC[C@H](F)C[C@H]1[N+](=O)[O-], computed (gas phase, atoms numbered as in the SMILES, hydrogens last, ±0.1 kcal/mol)

| conformer | shape | relative energy (kcal/mol) |
| --- | --- | --- |
| 1 | C7-C8-N9-O10 -166°; C1 on C2 axial; F6 on C5 axial; N9 on C8 equatorial | 0.00 |
| 2 | C7-C8-N9-O10 -130°; C1 on C2 equatorial; F6 on C5 equatorial; N9 on C8 axial | 0.51 |
| 3 | C7-C8-N9-O10 51° | 4.13 |